Proton affinities (calculated, gas phase, 298.15 K, machine-learned potential, ±2 kJ/mol):

**OC(O)CC#CC1COCC1Cl**

| ion formed | atom | proton affinity (kJ/mol) |
| --- | --- | --- |
| OC(O)CC#CC1C[OH+]CC1Cl | O | 857.2 |

**COCCSCCOC**

| ion formed | atom | proton affinity (kJ/mol) |
| --- | --- | --- |
| COCCSCC[OH+]C | O | 912.8 |
| COCC[SH+]CCOC | S | 891.3 |